# Enthalpies of homolysis, computed (gas phase, 298.15 K, some bonds left out, ±0.02 eV)

## CC(C)C(C)N=O

| bond | radicals formed | enthalpy of homolysis (eV) |
| --- | --- | --- |
| C-N | C[CH]C(C)C + [N]=O | 1.748 |
| C-C | isopropyl radical, C[CH]C + C[CH]N=O | 2.480 |
| C-C | CC(C)[CH]N=O + methyl radical, [CH3] | 2.613 |
| C-H | C[C](N=O)C(C)C + hydrogen atom, [H] | 2.928 |
| C-C | methyl radical, [CH3] + C[CH]C(C)N=O | 3.734 |
| C-H | [CH2]C(N=O)C(C)C + hydrogen atom, [H] | 4.307 |
| C-H | [CH2]C(C)C(C)N=O + hydrogen atom, [H] | 4.406 |

## c1nnc2c(n1)CCC2

| bond | radicals formed | enthalpy of homolysis (eV) |
| --- | --- | --- |
| C-H | [CH]1CCc2nncnc21 + hydrogen atom, [H] | 3.776 |
| C-H | [CH]1CCc2ncnnc21 + hydrogen atom, [H] | 3.815 |
| C-H | [CH]1Cc2ncnnc2C1 + hydrogen atom, [H] | 4.222 |
| C-H | [c]1nnc2c(n1)CCC2 + hydrogen atom, [H] | 4.770 |